## Enthalpies of isomers of C4H5F2NO3 (calculated, gas phase, 298.15 K, from a machine-learned potential, ±0.02 eV)

| isomer | ΔH relative to the lowest isomer listed (eV) |
| --- | --- |
| CC(=O)N(C(=O)O)C(F)F | 0.000 |
| O=CN[C@H](C(=O)O)C(F)F | 0.423 |
| O=C[C@H](NC(F)F)C(=O)O | 0.921 |
| O=[N+]([O-])[C@]1(C(F)F)CCO1 | 4.968 |